## Calculated tautomers (isolated molecules, 298.15 K, machine-learned potential, ±1.4 kJ/mol)

tautomer A         tautomer B         ΔH (A to B) (kJ/mol)  ΔG (A to B) (kJ/mol)  B at equilibrium (%)
NC(O)=CBCCl        NC(=O)CBCCl        -22.5                 -20.0                 >99
N=C(O)CBCCl        NC(=O)CBCCl        -48.8                 -49.3                 >99
OC(O)=CBCC(F)(F)F  O=C(O)CBCC(F)(F)F  -44.3                 -47.8                 >99
O=C(O)BC=CO        O=CCBC(=O)O        4.0                   0.6                   44